Electron affinities of radicals, computed (gas phase, 298.15 K, from a machine-learned potential, ±1.8 kJ/mol)

radical: anion, electron affinity (kJ/mol)
- CC(=N)[CH]C#N: CC(=N)[CH-]C#N, 226.4
- CC(=N)[CH]C(=O)O: CC(=N)[CH-]C(=O)O, 247.6
- CC(=N)CC([O])=O: CC(=N)CC(=O)[O-], 359.1
- CC(=N)[CH]C(C)=O: CC(=N)[CH-]C(C)=O, 234.6
- [CH2]C(=O)CC(C)=N: [CH2-]C(=O)CC(C)=N, 209.6
- CC(=N)CC[O]: CC(=N)CC[O-], 215.4
- CC(=N)C[NH]: CC(=N)C[NH-], 117.8
- CC(=N)C[O]: CC(=N)C[O-], 230.5